Conformers, computed (gas phase, atoms numbered as in the SMILES, hydrogens last, ±0.1 kcal/mol):

CCO[C@@H]1C[C@@H]2C[C@@H](CNc3cccs3)COCC[C@@H]21

conformer,shape,energy above the lowest (kcal/mol)
1,C1-C2-O3-C4 -179°; C2-O3-C4-C5 -73°; C7-C8-C9-N10 -167°; C8-C9-N10-C11 86°; C9-N10-C11-C12 170°,0.00
2,C1-C2-O3-C4 -71°; C2-O3-C4-C5 -156°; C7-C8-C9-N10 -61°; C8-C9-N10-C11 -180°; C9-N10-C11-C12 162°,0.16
3,C1-C2-O3-C4 -71°; C2-O3-C4-C5 -155°; C7-C8-C9-N10 -53°; C8-C9-N10-C11 -64°; C9-N10-C11-C12 -22°,0.20
4,C1-C2-O3-C4 -80°; C2-O3-C4-C5 -80°; C7-C8-C9-N10 73°; C8-C9-N10-C11 172°; C9-N10-C11-C12 13°; hydrogen bond N10-H···O17 2.01 Å,0.31
5,C1-C2-O3-C4 -176°; C2-O3-C4-C5 -174°; C7-C8-C9-N10 69°; C8-C9-N10-C11 117°; C9-N10-C11-C12 155°,1.13

CCO[C@@H]1C[C@@H]2C[C@@H](CNc3cccs3)COCC[C@H]21

conformer,shape,energy above the lowest (kcal/mol)
1,C1-C2-O3-C4 73°; C2-O3-C4-C5 -90°; C7-C8-C9-N10 -162°; C8-C9-N10-C11 80°; C9-N10-C11-C12 -7°,0.00
2,C1-C2-O3-C4 69°; C2-O3-C4-C5 167°; C7-C8-C9-N10 -160°; C8-C9-N10-C11 81°; C9-N10-C11-C12 -8°,0.18
3,C1-C2-O3-C4 179°; C2-O3-C4-C5 -74°; C7-C8-C9-N10 59°; C8-C9-N10-C11 176°; C9-N10-C11-C12 152°,0.58
4,C1-C2-O3-C4 -73°; C2-O3-C4-C5 -68°; C7-C8-C9-N10 -166°; C8-C9-N10-C11 177°; C9-N10-C11-C12 -9°,1.09
5,C1-C2-O3-C4 -78°; C2-O3-C4-C5 -71°; C7-C8-C9-N10 -169°; C8-C9-N10-C11 175°; C9-N10-C11-C12 149°,1.69

CCO[C@@H]1C[C@H]2C[C@@H](CNc3cccs3)COCC[C@H]21

conformer,shape,energy above the lowest (kcal/mol)
1,C1-C2-O3-C4 -179°; C2-O3-C4-C5 178°; C7-C8-C9-N10 61°; C8-C9-N10-C11 174°; C9-N10-C11-C12 14°; hydrogen bond N10-H···O17 2.05 Å,0.00
2,C1-C2-O3-C4 -179°; C2-O3-C4-C5 -79°; C7-C8-C9-N10 62°; C8-C9-N10-C11 -86°; C9-N10-C11-C12 143°; hydrogen bond N10-H···O17 2.13 Å,0.96
3,C1-C2-O3-C4 179°; C2-O3-C4-C5 -75°; C7-C8-C9-N10 -175°; C8-C9-N10-C11 64°; C9-N10-C11-C12 21°,1.40
4,C1-C2-O3-C4 178°; C2-O3-C4-C5 -80°; C7-C8-C9-N10 -173°; C8-C9-N10-C11 -111°; C9-N10-C11-C12 27°,1.40
5,C1-C2-O3-C4 85°; C2-O3-C4-C5 178°; C7-C8-C9-N10 60°; C8-C9-N10-C11 176°; C9-N10-C11-C12 -159°; hydrogen bond N10-H···O17 2.08 Å,1.93

CCBC(C)C

conformer,shape,energy above the lowest (kcal/mol)
1,C1-C2-B3-C4 153°; C2-B3-C4-C5 144°,0.00
2,C1-C2-B3-C4 -178°; C2-B3-C4-C5 -6°,0.22
3,C1-C2-B3-C4 0°; C2-B3-C4-C5 120°,0.23
4,C1-C2-B3-C4 180°; C2-B3-C4-C5 119°,0.24

CN(/C=C/[Si](C)(C)C)Cc1cccs1

conformer,shape,energy above the lowest (kcal/mol)
1,C1-N2-C3-C4 -8°; C3-C4-Si5-C6 118°; C1-N2-C9-C10 -61°; N2-C9-C10-C11 122°,0.00
2,C1-N2-C3-C4 9°; C3-C4-Si5-C6 126°; C1-N2-C9-C10 62°; N2-C9-C10-C11 -117°,0.04
3,C1-N2-C3-C4 7°; C3-C4-Si5-C6 6°; C1-N2-C9-C10 67°; N2-C9-C10-C11 29°,0.55
4,C1-N2-C3-C4 9°; C3-C4-Si5-C6 123°; C1-N2-C9-C10 74°; N2-C9-C10-C11 95°,0.72
5,C1-N2-C3-C4 -9°; C3-C4-Si5-C6 -126°; C1-N2-C9-C10 69°; N2-C9-C10-C11 38°,1.27

CN(/C=C\[Si](C)(C)C)Cc1cccs1

conformer,shape,energy above the lowest (kcal/mol)
1,C1-N2-C3-C4 9°; C3-C4-Si5-C6 -53°; C1-N2-C9-C10 61°; N2-C9-C10-C11 -119°,0.00
2,C1-N2-C3-C4 1°; C3-C4-Si5-C6 -176°; C1-N2-C9-C10 61°; N2-C9-C10-C11 -121°,0.27
3,C1-N2-C3-C4 8°; C3-C4-Si5-C6 72°; C1-N2-C9-C10 67°; N2-C9-C10-C11 30°,0.46
4,C1-N2-C3-C4 -169°; C3-C4-Si5-C6 66°; C1-N2-C9-C10 70°; N2-C9-C10-C11 28°,0.81
5,C1-N2-C3-C4 157°; C3-C4-Si5-C6 63°; C1-N2-C9-C10 60°; N2-C9-C10-C11 62°,1.43